# Electron affinities of radicals (computed, gas phase, 298.15 K, machine-learned potential, ±0.6 kcal/mol)

radical,anion,electron affinity (kcal/mol)
O=C([CH]O)Cc1ccc(C(F)(F)F)cc1,O=C([CH-]O)Cc1ccc(C(F)(F)F)cc1,43.7
O=C([CH][SiH3])CO,O=C([CH-][SiH3])CO,63.0
O=C([CH]c1ccc(C(F)(F)F)cc1)CO,O=C([CH-]c1ccc(C(F)(F)F)cc1)CO,65.1
[O]CC(=O)Cc1ccc(C(F)(F)F)cc1,O=C(C[O-])Cc1ccc(C(F)(F)F)cc1,65.2